**Electron affinities of radicals, computed (gas phase, 298.15 K, machine-learned potential, ±0.4 kcal/mol)**

| radical | anion | electron affinity (kcal/mol) |
| --- | --- | --- |
| N#CC(=O)[CH]Cl | N#CC(=O)[CH-]Cl | 70.3 |